## Calculated tautomeric equilibria (gas phase, 298.15 K, from a machine-learned potential, ±0.5 kcal/mol)

tautomer A: tautomer B | ΔH (A to B) (kcal/mol) | ΔG (A to B) (kcal/mol)
- O=[N+]([O-])CC(=S)C1CC1: O=[N+]([O-])C=C(S)C1CC1 | -0.1 | 0.3
- [O-][N+](O)=C=C(S)C1CC1: O=[N+]([O-])C=C(S)C1CC1 | -38.9 | -37.2
- O=[N+]([O-])CC(S)=C1CC1: O=[N+]([O-])C=C(S)C1CC1 | -10.4 | -9.4
- [O-][N+](O)=CC(=S)C1CC1: O=[N+]([O-])C=C(S)C1CC1 | -5.7 | -5.6
- OC(C=S)Cc1ccccc1: O=C(CS)Cc1ccccc1 | -12.6 | -13.2
- OC(=Cc1ccccc1)CS: O=C(CS)Cc1ccccc1 | -6.4 | -7.1
- OC(=CS)Cc1ccccc1: O=C(CS)Cc1ccccc1 | -5.6 | -6.0
- CC(C)(C)CCCCCC(=N)O: CC(C)(C)CCCCCC(N)=O | -11.8 | -12.0
- CC(C)(C)CCCCC=C(N)O: CC(C)(C)CCCCCC(N)=O | -23.8 | -24.7
- OC(O)=COc1cccc(F)c1: O=C(O)COc1cccc(F)c1 | -22.7 | -22.3
- COCC1=C(O)OCC1: COCC1CCOC1=O | -22.9 | -22.4
- C=C(O)NCC(C)Br: CC(=O)NCC(C)Br | -25.3 | -26.2
- CC(O)=NCC(C)Br: CC(=O)NCC(C)Br | -13.7 | -14.0
- O=CCC(O)=COc1ccccc1: O=C(C=CO)COc1ccccc1 | -11.6 | -10.1
- O=CC=C(O)COc1ccccc1: O=C(C=CO)COc1ccccc1 | -0.9 | -0.9
- OC=CC(O)=COc1ccccc1: O=C(C=CO)COc1ccccc1 | -12.9 | -12.4
- O=CCC(=O)COc1ccccc1: O=C(C=CO)COc1ccccc1 | -4.1 | -2.9
- C#CC=C(O)NCCc1ccccc1: C#CCC(=O)NCCc1ccccc1 | -17.4 | -17.6
- C#CCC(O)=NCCc1ccccc1: C#CCC(=O)NCCc1ccccc1 | -15.1 | -15.5
- CS(=O)C1=C(O)NC1OC(F)(F)F: CS(=O)C1C(=O)NC1OC(F)(F)F | -26.3 | -26.4
- CS(=O)C1C(O)=NC1OC(F)(F)F: CS(=O)C1C(=O)NC1OC(F)(F)F | -16.9 | -17.4
- CC(=O)OCC(N)C=N: CC(=O)OCC(=N)CN | -0.6 | -1.2
- C=C(O)OCC(N)=CN: CC(=O)OCC(=N)CN | -24.2 | -24.9
- C=C(O)OC=C(N)CN: CC(=O)OCC(=N)CN | -29.0 | -29.9
- CC(=O)OCC(N)=CN: CC(=O)OCC(=N)CN | 2.5 | 1.8
- CC=C1N=CC=C1Cl: C=Cc1[nH]ccc1Cl | -8.1 | -8.2